Reaction enthalpies from bond strengths (computed, isolated molecules, 298.15 K, bond dissociation enthalpies in kJ/mol, ±3 kJ/mol):

NCC1CC(c2ccccc2)C(=O)O1 + ClCl (chlorine) → NCC1OC(=O)C(c2ccccc2)C1Cl + Cl (hydrogen chloride); broken C-H in NCC1CC(c2ccccc2)C(=O)O1 416.1, Cl-Cl in ClCl (chlorine) 242.0; formed C-Cl in NCC1OC(=O)C(c2ccccc2)C1Cl 352.0, H-Cl in Cl (hydrogen chloride) 431.1; ΔH 658.1 - 783.1 = -125.0 kJ/mol